A relaxed molecule: computed positions (Å); atoms in the order of the SMILES, hydrogens last

CC#CCN(C=O)CC#N:

Positions:
C1 0.962 -3.263 -0.670
C2 0.958 -1.869 -0.239
C3 0.964 -0.717 0.118
C4 0.918 0.683 0.548
N5 -0.197 1.405 -0.039
C6 -0.014 2.351 -1.001
O7 -0.907 2.926 -1.583
C8 -1.539 0.973 0.273
C9 -1.836 1.154 1.700
N10 -2.035 1.274 2.832
H11 1.458 -3.367 -1.632
H12 -0.055 -3.636 -0.766
H13 1.484 -3.885 0.055
H14 1.833 1.199 0.259
H15 0.847 0.734 1.636
H16 1.051 2.549 -1.191
H17 -2.221 1.571 -0.327
H18 -1.669 -0.081 0.023